Computed bond lengths and angles of O/C(=C/CCl)C1CC1 (gas phase, atoms numbered as in the SMILES, hydrogens last)

bond: length (Å)
O1-C2: 1.369
C2=C3: 1.337
C3-C4: 1.479
C4-Cl5: 1.813
C2-C6: 1.482
C6-C7: 1.500
C7-C8: 1.500
C8-C6: 1.514

angle: value (degrees)
O1-C2-C3: 118.1
O1-C2-C6: 114.8
C3-C2-C6: 127.0
C2-C3-C4: 124.0
C3-C4-Cl5: 111.7
C2-C6-C7: 121.4
C2-C6-C8: 117.8
C7-C6-C8: 59.7
C6-C7-C8: 60.6
C7-C8-C6: 59.7